# Calculated acidities (gas phase, 298.15 K, machine-learned potential, ±2 kJ/mol)

## NC(=O)CC(=O)C=C(O)c1ccc(N)cc1

| ion formed | atom | deprotonation enthalpy (kJ/mol) |
| --- | --- | --- |
| NC(=O)[CH-]C(=O)C=C(O)c1ccc(N)cc1 | C | 1401.4 |
| NC(=O)CC(=O)C=C([O-])c1ccc(N)cc1 | O | 1401.7 |
| [NH-]c1ccc(C(O)=CC(=O)CC(N)=O)cc1 | N | 1417.5 |
| [NH-]C(=O)CC(=O)C=C(O)c1ccc(N)cc1 | N | 1478.7 |

## CSC(C)CC=O

| ion formed | atom | deprotonation enthalpy (kJ/mol) |
| --- | --- | --- |
| CSC(C)[CH-]C=O | C | 1480.5 |

## C1CN(C2CC2)CCN1

| ion formed | atom | deprotonation enthalpy (kJ/mol) |
| --- | --- | --- |
| C1CN(C2CC2)CC[N-]1 | N | 1626.3 |

## OCCC1CCCSC2CCC12

| ion formed | atom | deprotonation enthalpy (kJ/mol) |
| --- | --- | --- |
| [O-]CCC1CCCSC2CCC12 | O | 1549.9 |

## CSC(=O)CCC(=O)[N+](=O)[O-]

| ion formed | atom | deprotonation enthalpy (kJ/mol) |
| --- | --- | --- |
| CSC(=O)C[CH-]C(=O)[N+](=O)[O-] | C | 1390.0 |
| CSC(=O)[CH-]CC(=O)[N+](=O)[O-] | C | 1455.7 |